**Isomers of C16H23F3OS2, computed (gas phase, 298.15 K, ±0.3 kcal/mol)**

| isomer | enthalpy above the lowest of these (kcal/mol) |
| --- | --- |
| C#C[C@@H]1CCCCCS[C@@H]1C[C@]1(OC(F)(F)F)CCCSC1 | 0.0 |
| C#C[C@@H]1CCCCCS[C@H]1C[C@@]1(OC(F)(F)F)CCCSC1 | 0.3 |
| C#C[C@@H]1CCCCCS[C@H]1C[C@]1(OC(F)(F)F)CCCSC1 | 3.1 |
| C#C[C@@H]1CCCCCS[C@@H]1C[C@@]1(OC(F)(F)F)CCCSC1 | 4.0 |